# Conformers of CC(C)c1nccn1C#C[C@H]1CS[C@@](C)(O)O1 (calculated, isolated molecules, atoms numbered as in the SMILES, hydrogens last, ±0.4 kJ/mol)

conformer	shape	energy above the lowest (kJ/mol)
1	C1-C2-C4-N5 -101°; S13-C14-O16-H33 56°	0.00
2	C1-C2-C4-N5 -102°; S13-C14-O16-H33 55°	0.00
3	C1-C2-C4-N5 -29°; S13-C14-O16-H33 56°	0.80
4	C1-C2-C4-N5 -23°; S13-C14-O16-H33 55°	0.90